Computed conformers (isolated molecules, atoms numbered as in the SMILES, hydrogens last, ±0.4 kJ/mol)

**CC(C)(C)CCCCCO**

{"conformer": "1", "shape": "C1-C2-C5-C6 -180°; C2-C5-C6-C7 -179°; C5-C6-C7-C8 -180°; C6-C7-C8-C9 -179°; C7-C8-C9-O10 -63°", "relative_energy_kj_per_mol": 0.0}
{"conformer": "2", "shape": "C1-C2-C5-C6 -180°; C2-C5-C6-C7 180°; C5-C6-C7-C8 180°; C6-C7-C8-C9 177°; C7-C8-C9-O10 65°", "relative_energy_kj_per_mol": 0.4}
{"conformer": "3", "shape": "C1-C2-C5-C6 -61°; C2-C5-C6-C7 180°; C5-C6-C7-C8 175°; C6-C7-C8-C9 62°; C7-C8-C9-O10 59°", "relative_energy_kj_per_mol": 1.4}
{"conformer": "4", "shape": "C1-C2-C5-C6 179°; C2-C5-C6-C7 175°; C5-C6-C7-C8 65°; C6-C7-C8-C9 177°; C7-C8-C9-O10 -64°", "relative_energy_kj_per_mol": 2.6}
{"conformer": "5", "shape": "C1-C2-C5-C6 -179°; C2-C5-C6-C7 -175°; C5-C6-C7-C8 -65°; C6-C7-C8-C9 -177°; C7-C8-C9-O10 66°", "relative_energy_kj_per_mol": 3.2}

**CO/C(Cc1ccncc1)=N/C[Si](C)(C)C**

{"conformer": "1", "shape": "C1-O2-C3-C4 178°; O2-C3-C4-C5 -98°; C3-C4-C5-C6 57°; C3-N11-C12-Si13 -119°; N11-C12-Si13-C14 56°", "relative_energy_kj_per_mol": 0.0}
{"conformer": "2", "shape": "C1-O2-C3-C4 -179°; O2-C3-C4-C5 103°; C3-C4-C5-C6 142°; C3-N11-C12-Si13 -104°; N11-C12-Si13-C14 63°", "relative_energy_kj_per_mol": 4.7}
{"conformer": "3", "shape": "C1-O2-C3-C4 -177°; O2-C3-C4-C5 79°; C3-C4-C5-C6 -75°; C3-N11-C12-Si13 -101°; N11-C12-Si13-C14 60°", "relative_energy_kj_per_mol": 6.0}

**CO/C(Cc1ccncc1)=N\C[Si](C)(C)C**

{"conformer": "1", "shape": "C1-O2-C3-C4 9°; O2-C3-C4-C5 78°; C3-C4-C5-C6 -129°; C3-N11-C12-Si13 -94°; N11-C12-Si13-C14 -178°", "relative_energy_kj_per_mol": 0.0}
{"conformer": "2", "shape": "C1-O2-C3-C4 -16°; O2-C3-C4-C5 -71°; C3-C4-C5-C6 142°; C3-N11-C12-Si13 -94°; N11-C12-Si13-C14 57°", "relative_energy_kj_per_mol": 1.0}
{"conformer": "3", "shape": "C1-O2-C3-C4 8°; O2-C3-C4-C5 176°; C3-C4-C5-C6 97°; C3-N11-C12-Si13 -98°; N11-C12-Si13-C14 -179°", "relative_energy_kj_per_mol": 7.2}

**N#C[C@H](CC(=O)O)Cc1ccc(C(F)(F)F)cc1**

{"conformer": "1", "shape": "C2-C3-C4-C5 172°; C3-C4-C5-O6 -7°; C4-C5-O7-H22 178°; C2-C3-C8-C9 72°; C3-C8-C9-C10 101°", "relative_energy_kj_per_mol": 0.0}
{"conformer": "2", "shape": "C2-C3-C4-C5 167°; C3-C4-C5-O6 -12°; C4-C5-O7-H22 178°; C2-C3-C8-C9 -66°; C3-C8-C9-C10 -83°", "relative_energy_kj_per_mol": 0.9}
{"conformer": "3", "shape": "C2-C3-C4-C5 174°; C3-C4-C5-O6 118°; C4-C5-O7-H22 -180°; C2-C3-C8-C9 61°; C3-C8-C9-C10 93°", "relative_energy_kj_per_mol": 4.6}
{"conformer": "4", "shape": "C2-C3-C4-C5 70°; C3-C4-C5-O6 19°; C4-C5-O7-H22 -178°; C2-C3-C8-C9 -174°; C3-C8-C9-C10 -108°", "relative_energy_kj_per_mol": 5.5}
{"conformer": "5", "shape": "C2-C3-C4-C5 69°; C3-C4-C5-O6 17°; C4-C5-O7-H22 -179°; C2-C3-C8-C9 68°; C3-C8-C9-C10 99°", "relative_energy_kj_per_mol": 5.7}

**CC(C)c1cnc2cccc(F)c2c1NCc1ccccc1**

{"conformer": "1", "shape": "C1-C2-C4-C5 -63°; C13-C14-N15-C16 106°; C14-N15-C16-C17 -61°; N15-C16-C17-C18 -87°", "relative_energy_kj_per_mol": 0.0}
{"conformer": "2", "shape": "C1-C2-C4-C5 -64°; C13-C14-N15-C16 108°; C14-N15-C16-C17 -66°; N15-C16-C17-C18 -93°", "relative_energy_kj_per_mol": 0.2}
{"conformer": "3", "shape": "C1-C2-C4-C5 65°; C13-C14-N15-C16 -104°; C14-N15-C16-C17 177°; N15-C16-C17-C18 89°", "relative_energy_kj_per_mol": 5.5}
{"conformer": "4", "shape": "C1-C2-C4-C5 -57°; C13-C14-N15-C16 147°; C14-N15-C16-C17 -39°; N15-C16-C17-C18 -31°", "relative_energy_kj_per_mol": 6.7}
{"conformer": "5", "shape": "C1-C2-C4-C5 68°; C13-C14-N15-C16 77°; C14-N15-C16-C17 75°; N15-C16-C17-C18 71°", "relative_energy_kj_per_mol": 7.1}

**C=C(CN)CO/C=C/C1CC1**

{"conformer": "1", "shape": "C1-C2-C3-N4 -99°; C2-C3-N4-H16 -55°; C1-C2-C5-O6 132°; C2-C5-O6-C7 176°; C5-O6-C7-C8 2°", "relative_energy_kj_per_mol": 0.0}
{"conformer": "2", "shape": "C1-C2-C3-N4 -118°; C2-C3-N4-H16 73°; C1-C2-C5-O6 -122°; C2-C5-O6-C7 -176°; C5-O6-C7-C8 -1°", "relative_energy_kj_per_mol": 0.5}
{"conformer": "3", "shape": "C1-C2-C3-N4 -117°; C2-C3-N4-H16 73°; C1-C2-C5-O6 -120°; C2-C5-O6-C7 -178°; C5-O6-C7-C8 0°", "relative_energy_kj_per_mol": 0.5}
{"conformer": "4", "shape": "C1-C2-C3-N4 -7°; C2-C3-N4-H16 175°; C1-C2-C5-O6 120°; C2-C5-O6-C7 179°; C5-O6-C7-C8 1°", "relative_energy_kj_per_mol": 2.2}
{"conformer": "5", "shape": "C1-C2-C3-N4 -112°; C2-C3-N4-H16 -173°; C1-C2-C5-O6 -111°; C2-C5-O6-C7 -101°; C5-O6-C7-C8 8°", "relative_energy_kj_per_mol": 5.7}